## Bond lengths and angles (computed, gas phase, atoms numbered as in the SMILES, hydrogens last)

### O=C(c1cccnc1)[C@H]1CCC[C@@H]2[C@H]1CCOC[C@H]2Cl

bond: length (Å)
- O1=C2: 1.216
- C2-C3: 1.498
- C3:C4: 1.395
- C4:C5: 1.383
- C5:C6: 1.392
- C6:N7: 1.334
- N7:C8: 1.335
- C2-C9: 1.515
- C9-C10: 1.530
- C10-C11: 1.536
- C11-C12: 1.523
- C12-C13: 1.542
- C13-C14: 1.555
- C14-C15: 1.535
- C15-C16: 1.520
- C16-O17: 1.413
- O17-C18: 1.408
- C18-C19: 1.530
- C19-Cl20: 1.803
- C8:C3: 1.395
- C14-C9: 1.546
- C19-C13: 1.528
- C4-H21: 1.081
- C5-H22: 1.080
- C6-H23: 1.082
- C8-H24: 1.082
- C9-H25: 1.093
- C10-H26: 1.091
- C10-H27: 1.089
- C11-H28: 1.090
- C11-H29: 1.092
- C12-H30: 1.089
- C12-H31: 1.092
- C13-H32: 1.093
- C14-H33: 1.094
- C15-H34: 1.090
- C15-H35: 1.093
- C16-H36: 1.088
- C16-H37: 1.098
- C18-H38: 1.086
- C18-H39: 1.097
- C19-H40: 1.090

angle: value (degrees)
- O1-C2-C3: 119.2
- O1-C2-C9: 121.8
- C3-C2-C9: 118.9
- C2-C3-C4: 118.5
- C2-C3-C8: 123.8
- C4-C3-C8: 117.8
- C3-C4-C5: 118.9
- C4-C5-C6: 118.5
- C5-C6-N7: 123.7
- C6-N7-C8: 117.1
- N7-C8-C3: 124.0
- C2-C9-C10: 112.1
- C2-C9-C14: 110.3
- C10-C9-C14: 110.9

### CS[C@H]1C=C(F)C1

bond: length (Å)
- C1-S2: 1.801
- S2-C3: 1.796
- C3-C4: 1.516
- C4=C5: 1.332
- C5-F6: 1.325
- C5-C7: 1.494
- C7-C3: 1.571
- C1-H8: 1.088
- C1-H9: 1.088
- C1-H10: 1.087
- C3-H11: 1.090
- C4-H12: 1.077
- C7-H13: 1.088
- C7-H14: 1.089

angle: value (degrees)
- C1-S2-C3: 98.6
- S2-C3-C4: 113.4
- S2-C3-C7: 116.3
- C4-C3-C7: 87.7
- C3-C4-C5: 90.9
- C4-C5-F6: 133.1
- C4-C5-C7: 98.2
- F6-C5-C7: 128.6
- C5-C7-C3: 83.1

### CC(C)CC=C=CO

bond: length (Å)
- C1-C2: 1.523
- C2-C3: 1.523
- C2-C4: 1.532
- C4-C5: 1.503
- C5=C6: 1.311
- C6=C7: 1.309
- C7-O8: 1.373
- C1-H9: 1.090
- C1-H10: 1.092
- C1-H11: 1.090
- C2-H12: 1.095
- C3-H13: 1.090
- C3-H14: 1.092
- C3-H15: 1.089
- C4-H16: 1.092
- C4-H17: 1.094
- C5-H18: 1.088
- C7-H19: 1.080
- O8-H20: 0.961

angle: value (degrees)
- C1-C2-C3: 110.7
- C1-C2-C4: 110.1
- C3-C2-C4: 111.2
- C2-C4-C5: 112.8
- C4-C5-C6: 124.9
- C5-C6-C7: 178.9
- C6-C7-O8: 125.8

### C#C[C@H]1CC[C@H](/C=N\c2cncnc2)C1

bond: length (Å)
- C1#C2: 1.206
- C2-C3: 1.464
- C3-C4: 1.537
- C4-C5: 1.541
- C5-C6: 1.555
- C6-C7: 1.496
- C7=N8: 1.275
- N8-C9: 1.404
- C9:C10: 1.392
- C10:N11: 1.333
- N11:C12: 1.332
- C12:N13: 1.334
- N13:C14: 1.331
- C6-C15: 1.535
- C15-C3: 1.534
- C14:C9: 1.393
- C1-H16: 1.062
- C3-H17: 1.090
- C4-H18: 1.090
- C4-H19: 1.087
- C5-H20: 1.088
- C5-H21: 1.090
- C6-H22: 1.088
- C7-H23: 1.091
- C10-H24: 1.084
- C12-H25: 1.081
- C14-H26: 1.083
- C15-H27: 1.093
- C15-H28: 1.088

angle: value (degrees)
- C1-C2-C3: 177.8
- C2-C3-C4: 111.4
- C2-C3-C15: 110.8
- C4-C3-C15: 101.7
- C3-C4-C5: 104.9
- C4-C5-C6: 106.1
- C5-C6-C7: 112.1
- C5-C6-C15: 104.4
- C7-C6-C15: 112.0
- C6-C7-N8: 129.1
- C7-N8-C9: 120.0
- N8-C9-C10: 123.1
- N8-C9-C14: 120.6
- C10-C9-C14: 116.1

### C#C[C@H]1CC[C@@H](/C=N\c2cncnc2)C1

bond: length (Å)
- C1#C2: 1.206
- C2-C3: 1.464
- C3-C4: 1.535
- C4-C5: 1.527
- C5-C6: 1.550
- C6-C7: 1.499
- C7=N8: 1.275
- N8-C9: 1.404
- C9:C10: 1.393
- C10:N11: 1.331
- N11:C12: 1.334
- C12:N13: 1.332
- N13:C14: 1.333
- C6-C15: 1.552
- C15-C3: 1.540
- C14:C9: 1.392
- C1-H16: 1.062
- C3-H17: 1.090
- C4-H18: 1.088
- C4-H19: 1.091
- C5-H20: 1.088
- C5-H21: 1.092
- C6-H22: 1.089
- C7-H23: 1.090
- C10-H24: 1.083
- C12-H25: 1.081
- C14-H26: 1.084
- C15-H27: 1.089
- C15-H28: 1.089

angle: value (degrees)
- C1-C2-C3: 178.3
- C2-C3-C4: 111.1
- C2-C3-C15: 111.2
- C4-C3-C15: 102.3
- C3-C4-C5: 103.0
- C4-C5-C6: 104.9
- C5-C6-C7: 111.1
- C5-C6-C15: 105.3
- C7-C6-C15: 111.2
- C6-C7-N8: 128.8
- C7-N8-C9: 120.0
- N8-C9-C10: 120.8
- N8-C9-C14: 123.0
- C10-C9-C14: 116.1